## Enthalpies of isomers (computed, gas phase, 298.15 K)

### C8H16BNO2 (±0.9 kJ/mol)

isomer: ΔH relative to the lowest isomer listed (kJ/mol)
CN(/C=C/C1CCC1)CB(O)O: 0.0
CN(/C=C\C1CCC1)CB(O)O: 15.3

### C5H9ClOS (±0.8 kJ/mol)

CSCO/C=C\CCl: 0.0
CSCO/C=C/CCl: 2.1

### C6H10N2O4 (±2 kJ/mol)

CC(=O)N[C@H](O)C(=O)CC(N)=O: 0.0
N[C@H](C(=O)O)C(=O)NC[C@@H]1CO1: 120.7
CO/C=N/OC(=O)CNC(C)=O: 236.8
COC(=O)N1CC[C@H]([N+](=O)[O-])C1: 327.5

### C17H24N2O3S (±1.4 kJ/mol)

C=C[C@H]1CCc2cc([C@H](C)[C@H]3NCO[C@@H]3S(N)(=O)=O)ccc2C1: 0.0
C=C[C@H]1CCc2cc([C@H](C)[C@@H]3NCO[C@H]3S(N)(=O)=O)ccc2C1: 6.3
C=C[C@H]1CCc2cc([C@H](C)[C@H]3NCO[C@H]3S(N)(=O)=O)ccc2C1: 8.1
C=C[C@H]1CCc2cc([C@H](C)[C@@H]3NCO[C@@H]3S(N)(=O)=O)ccc2C1: 11.9